# Proton affinities, calculated (isolated molecules, 298.15 K, ±2 kJ/mol)

## CN(C)CC(O)CC(F)(F)F

ion formed,atom,proton affinity (kJ/mol)
C[NH+](C)CC(O)CC(F)(F)F,N,954

## N#Cc1cccc(C=CCc2ccccc2)c1

ion formed,atom,proton affinity (kJ/mol)
[NH+]#Cc1cccc(C=CCc2ccccc2)c1,N,828

## C=CCC(C)CN(C)C

ion formed,atom,proton affinity (kJ/mol)
C=CCC(C)C[NH+](C)C,N,985

## COC(=O)c1ncnnc1CC(=O)C1SCCC1(Cl)OC

ion formed,atom,proton affinity (kJ/mol)
COC(=O)c1ncn[nH+]c1CC(=O)C1SCCC1(Cl)OC,N,912
COC(=O)c1nc[nH+]nc1CC(=O)C1SCCC1(Cl)OC,N,901
COC(=O)c1[nH+]cnnc1CC(=O)C1SCCC1(Cl)OC,N,884
COC(=O)c1ncnnc1CC(=O)C1[SH+]CCC1(Cl)OC,S,854
COC(=[OH+])c1ncnnc1CC(=O)C1SCCC1(Cl)OC,O,854
COC1(Cl)CCSC1C(=O)Cc1nncnc1C(=O)[OH+]C,O,779

## COC(=O)c1c[nH]c2cc(S(C)(=O)=O)ccc12

ion formed,atom,proton affinity (kJ/mol)
COC(=[OH+])c1c[nH]c2cc(S(C)(=O)=O)ccc12,O,860
COC(=O)c1c[nH]c2cc(S(C)(=O)=[OH+])ccc12,O,852

## SCOCCc1ccccc1

ion formed,atom,proton affinity (kJ/mol)
SC[OH+]CCc1ccccc1,O,838
[SH2+]COCCc1ccccc1,S,837

## O=CC1CC(F)CO1

ion formed,atom,proton affinity (kJ/mol)
[OH+]=CC1CC(F)CO1,O,819
O=CC1CC(F)C[OH+]1,O,817

## COC(=O)NC[N+](=O)[O-]

ion formed,atom,proton affinity (kJ/mol)
COC(=[OH+])NC[N+](=O)[O-],O,826